Conformers, calculated (gas phase, atoms numbered as in the SMILES, hydrogens last, ±0.4 kJ/mol)

O=CN(CCF)Cc1ccco1:

conformer,shape,energy above the lowest (kJ/mol)
1,O1-C2-N3-C4 0°; C2-N3-C4-C5 -85°; N3-C4-C5-F6 -64°; C2-N3-C7-C8 -106°; N3-C7-C8-C9 19°,0.0
2,O1-C2-N3-C4 0°; C2-N3-C4-C5 -84°; N3-C4-C5-F6 -64°; C2-N3-C7-C8 -105°; N3-C7-C8-C9 103°,1.8
3,O1-C2-N3-C4 -175°; C2-N3-C4-C5 84°; N3-C4-C5-F6 -66°; C2-N3-C7-C8 -112°; N3-C7-C8-C9 88°,2.7
4,O1-C2-N3-C4 176°; C2-N3-C4-C5 -109°; N3-C4-C5-F6 63°; C2-N3-C7-C8 -140°; N3-C7-C8-C9 -120°,4.2
5,O1-C2-N3-C4 -2°; C2-N3-C4-C5 121°; N3-C4-C5-F6 76°; C2-N3-C7-C8 -84°; N3-C7-C8-C9 -109°,5.7

O=C(N[C@H]1CCCNCC1)[C@@H]1CCCS1:

conformer,shape,energy above the lowest (kJ/mol)
1,O1-C2-N3-C4 4°; C2-N3-C4-C5 81°; O1-C2-C11-C12 -74°,0.0
2,O1-C2-N3-C4 0°; C2-N3-C4-C5 162°; O1-C2-C11-C12 -63°,0.7
3,O1-C2-N3-C4 3°; C2-N3-C4-C5 77°; O1-C2-C11-C12 -73°,2.2
4,O1-C2-N3-C4 -2°; C2-N3-C4-C5 156°; O1-C2-C11-C12 -61°,2.9
5,O1-C2-N3-C4 2°; C2-N3-C4-C5 78°; O1-C2-C11-C12 -73°,4.5

CSC[C@H](O)OC(C)=O:

conformer,shape,energy above the lowest (kJ/mol)
1,C1-S2-C3-C4 81°; S2-C3-C4-O5 -71°; C3-C4-O5-H16 173°; C3-C4-O6-C7 -176°; C4-O6-C7-C8 178°; hydrogen bond O5-H···O9 2.13 Å,0.0
2,C1-S2-C3-C4 -86°; S2-C3-C4-O5 -175°; C3-C4-O5-H16 172°; C3-C4-O6-C7 -175°; C4-O6-C7-C8 178°; hydrogen bond O5-H···O9 2.15 Å,1.3
3,C1-S2-C3-C4 79°; S2-C3-C4-O5 48°; C3-C4-O5-H16 -41°; C3-C4-O6-C7 -80°; C4-O6-C7-C8 -178°,4.8
4,C1-S2-C3-C4 162°; S2-C3-C4-O5 179°; C3-C4-O5-H16 172°; C3-C4-O6-C7 -175°; C4-O6-C7-C8 177°; hydrogen bond O5-H···O9 2.16 Å,6.1
5,C1-S2-C3-C4 -80°; S2-C3-C4-O5 -74°; C3-C4-O5-H16 171°; C3-C4-O6-C7 -176°; C4-O6-C7-C8 -179°; hydrogen bond O5-H···O9 2.18 Å,6.2

C[C@H](Oc1nnco1)[C@@H](C=O)C(=O)c1c[nH]nn1:

conformer,shape,energy above the lowest (kJ/mol)
1,C1-C2-O3-C4 164°; C2-O3-C4-N5 -3°; C1-C2-C9-C10 -71°; C2-C9-C10-O11 -10°; C2-C9-C12-O13 -93°,0.0
2,C1-C2-O3-C4 146°; C2-O3-C4-N5 -8°; C1-C2-C9-C10 62°; C2-C9-C10-O11 -91°; C2-C9-C12-O13 -101°,3.0
3,C1-C2-O3-C4 145°; C2-O3-C4-N5 -5°; C1-C2-C9-C10 64°; C2-C9-C10-O11 -12°; C2-C9-C12-O13 -104°,6.4
4,C1-C2-O3-C4 82°; C2-O3-C4-N5 3°; C1-C2-C9-C10 63°; C2-C9-C10-O11 -98°; C2-C9-C12-O13 -108°,9.2
5,C1-C2-O3-C4 -64°; C2-O3-C4-N5 15°; C1-C2-C9-C10 -78°; C2-C9-C10-O11 -14°; C2-C9-C12-O13 -77°,9.4